Heats of reaction, computed (gas phase, 298.15 K, ±0.8 kcal/mol)

reaction	ΔH (kcal/mol)
C=CC(OC=CC(C)C)C(=C)C + ClCl -> C=CC(Cl)(OC=CC(C)C)C(=C)C + Cl	-30.5
C=CC(OC=CC(C)C)C(=C)C + C -> C=CC + C=CC(C)OC=CC(C)C	5.2
C=CC(OC=CC(C)C)C(=C)C + Cl -> C=C(C)C(CCCl)OC=CC(C)C	-15.5
C=CC(OC=CC(C)C)C(=C)C + BrBr -> C=CC(OC(Br)C(Br)C(C)C)C(=C)C	-28.6
C=CC(OC=CC)P(C)C + ClCl -> C=CC(Cl)(OC=CC)P(C)C + Cl	-31.1
C=CC(OC=CC)P(C)C + Cl -> C=CC(OC(Cl)CC)P(C)C	-16.9
C=CC(OC=CC)P(C)C + Br -> C=CC(OC(Br)CC)P(C)C	-17.7
C=CC(OC=CC)P(C)C + C=CC=C -> C=CC(OC1CC=CCC1C)P(C)C	-38.6
C=CC(OC=CC1CC1)P(C)C + C -> C=CC + CP(C)COC=CC1CC1	5.0
C=CC(OC=CC1CC1)P(C)C + BrBr -> C=CC(OC(Br)C(Br)C1CC1)P(C)C	-30.1
C=CC(OC=CC1CC1)P(C)C + BrBr -> CP(C)C(OC=CC1CC1)C(Br)CBr	-27.4
C=CC(OC=CC1CC1)P(C)C + Br -> C=CC(OCC(Br)C1CC1)P(C)C	-15.8
C=CC(OC=CC1CC1)[Si](C)(C)C + Br -> CC(Br)C(OC=CC1CC1)[Si](C)(C)C	-16.8
C=CC(OC=CC1CC1)[Si](C)(C)C + [H][H] -> C=CC(OC=CCCC)[Si](C)(C)C	-35.5
C=CC(OC=CC1CC1)[Si](C)(C)C + C=CC=C -> C[Si](C)(C)C(OC=CC1CC1)C1CC=CCC1	-35.9
C=CC(OC=CC1CC1)[Si](C)(C)C + C=CC=C -> C=CC(OC1CC=CCC1C1CC1)[Si](C)(C)C	-38.9
C=CC(OC=CCC#N)S(C)=O + O -> C=CC(OC=CCC(N)=O)S(C)=O	-19.0
C=CC(OC=CCC#N)S(C)=O + ClCl -> C=CC(OC=CCC#N)S(=O)CCl + Cl	-22.6
C=CC(OC=CCC#N)S(C)=O + C=CC=C -> C=CC(OC1CC=CCC1CC#N)S(C)=O	-41.8
C=CC(OC=CCC#N)S(C)=O + ClCl -> C=CC(Cl)(OC=CCC#N)S(C)=O + Cl	-29.6
C=CC(OC=CCCO)B(O)O + O -> C=CC(OC(O)CCCO)B(O)O	-14.5
C=CC(OC=CCCO)B(O)O + BrBr -> C=CC(OC(Br)C(Br)CCO)B(O)O	-29.5
C=CC(OC=CCCO)B(O)O + C=CC=C -> C=CC(OC1CC=CCC1CCO)B(O)O	-40.3
C=CC(OC=CCCO)B(O)O + Cl -> C=CC(OC(Cl)CCCO)B(O)O	-16.3
C=CC(OC=CCCO)C(C)(C)C + Br -> CC(Br)C(OC=CCCO)C(C)(C)C	-14.4
C=CC(OC=CCCO)C(C)(C)C + O -> CC(O)C(OC=CCCO)C(C)(C)C	-9.6
C=CC(OC=CCCO)C(C)(C)C + C -> C=CC(C)OC=CCCO + CC(C)C	4.5
C=CC(OC=CCCO)C(C)(C)C + C -> C=COC(C=C)C(C)(C)C + CCCO	5.6
C=CC(OC=CCCl)c1ccc(C)cc1 + O -> Cc1ccc(C(OC=CCCl)C(C)O)cc1	-14.8
C=CC(OC=CCCl)c1ccc(C)cc1 + ClCl -> C=CC(Cl)(OC=CCCl)c1ccc(C)cc1 + Cl	-30.2
C=CC(OC=CCCl)c1ccc(C)cc1 + C -> C=CC(OC=CC)c1ccc(C)cc1 + CCl	4.7
C=CC(OC=CCCl)c1ccc(C)cc1 + O -> C=CC(OC=CCO)c1ccc(C)cc1 + Cl	5.8
C=CC(OC=CCF)c1ccc(OC)cc1 + [H][H] -> CCC(OC=CCF)c1ccc(OC)cc1	-32.5
C=CC(OC=CCF)c1ccc(OC)cc1 + ClCl -> C=CC(OC=CCF)c1ccc(OC)c(Cl)c1 + Cl	-26.6
C=CC(OC=CCF)c1ccc(OC)cc1 + BrBr -> C=CC(OC(Br)C(Br)CF)c1ccc(OC)cc1	-28.9
C=CC(OC=CCF)c1ccc(OC)cc1 + C=CC=C -> C=CC(OC1CC=CCC1CF)c1ccc(OC)cc1	-39.4
C=CC(OC=CCOC)c1ccc(Cl)cc1 + C -> C=CC + COCC=COCc1ccc(Cl)cc1	4.9
C=CC(OC=CCOC)c1ccc(Cl)cc1 + ClCl -> C=CC(OC=CC(Cl)OC)c1ccc(Cl)cc1 + Cl	-33.6
C=CC(OC=CCOC)c1ccc(Cl)cc1 + Cl -> COCC=COC(c1ccc(Cl)cc1)C(C)Cl	-17.4
C=CC(OC=CCOC)c1ccc(Cl)cc1 + Br -> C=CC(OC(Br)CCOC)c1ccc(Cl)cc1	-19.9
C=CC(OC=CN)C(=O)O + C -> C=CC + NC=COCC(=O)O	4.6
C=CC(OC=CN)C(=O)O + BrBr -> NC=COC(C(=O)O)C(Br)CBr	-27.6
C=CC(OC=CN)C(=O)O + [H][H] -> CCC(OC=CN)C(=O)O	-31.7
C=CC(OC=CN)C(=O)O + C=CC=C -> NC=COC(C(=O)O)C1CC=CCC1	-42.0
C=CC(OC=CO)C(C)=O + Br -> C=CC(OCC(O)Br)C(C)=O	-16.0
C=CC(OC=CO)C(C)=O + NO -> C=CC(OC=CO)C(C)=NO + O	-11.0
C=CC(OC=CO)C(C)=O + C=CC=C -> CC(=O)C(OC=CO)C1CC=CCC1	-40.1
C=CC(OC=CO)C(C)=O + Br -> CC(=O)C(CCBr)OC=CO	-19.1